Calculated positions (Å), relaxed molecules. Atoms in no particular order

atom x y z
O1 1.626 0.466 -1.083
O2 0.454 0.343 0.926
H3 -0.414 -1.015 -1.932
O4 -0.992 -2.707 -0.023
C5 1.594 0.461 1.762
C6 0.744 -0.285 -0.296
H7 -3.289 -0.650 -0.033
H8 0.706 2.277 -0.642
H9 -1.152 0.363 -1.075
C10 -2.544 -1.032 0.665
C11 -1.361 -1.555 -0.097
H12 1.989 2.285 -1.870
H13 0.388 1.642 -2.275
H14 -2.975 -1.816 1.279
H15 1.271 -1.225 -0.117
C16 -0.596 -0.565 -0.957
C17 1.136 1.735 -1.485
H18 2.026 -0.523 1.959
H19 2.352 1.098 1.308
H20 1.254 0.901 2.694
H21 -2.218 -0.196 1.285

Bonds of each atom but hydrogen, with their lengths:
O1: C6 1.400, C17 1.418
O2: C5 1.419, C6 1.404
O4: C11 1.212
C5: O2 1.419, H18 1.093, H19 1.089, H20 1.085
C6: O1 1.400, O2 1.404, H15 1.092, C16 1.520
C10: H7 1.090, C11 1.501, H14 1.085, H21 1.091
C11: O4 1.212, C10 1.501, C16 1.518
C16: H3 1.089, C6 1.520, H9 1.088, C11 1.518
C17: O1 1.418, H8 1.091, H12 1.086, H13 1.092

Double bond: O4=C11

SMILES: COC(CC(C)=O)OC

Atoms in the order of the SMILES: C17, O1, C6, C16, C11, C10, O4, O2, C5


atom x y z
H1 -1.963 -1.545 2.460
S2 0.975 -1.099 -1.544
H3 1.609 1.120 -0.824
H4 1.648 -0.101 0.474
S5 -0.993 2.074 -0.495
C6 -0.291 0.713 0.063
C7 1.083 0.285 -0.373
C8 -0.953 -0.153 0.978
H9 0.368 -0.397 -2.509
C10 -1.481 -0.898 1.769

Bonds of each atom but hydrogen, with their lengths:
S2: C7 1.816, H9 1.339
S5: C6 1.630
C6: S5 1.630, C7 1.504, C8 1.423
C7: S2 1.816, H3 1.085, H4 1.089, C6 1.504
C8: C6 1.423, C10 1.208
C10: H1 1.062, C8 1.208

Double bond: S5=C6
Triple bond: C8#C10

SMILES: C#CC(=S)CS

Atoms in the order of the SMILES: C10, C8, C6, S5, C7, S2


atom x y z
H1 -1.373 1.381 -1.356
C2 0.185 -2.542 1.288
C3 0.661 -1.404 0.770
H4 0.795 -3.238 1.840
O5 -0.299 2.995 -0.591
C6 0.439 0.700 -0.468
Cl7 -1.459 -3.042 1.141
H8 0.087 1.882 -2.212
C9 -0.343 1.722 -1.224
H10 -1.154 -0.627 -0.137
H11 -0.642 2.888 0.299
H12 1.489 0.916 -0.304
H13 1.714 -1.206 0.932
C14 -0.101 -0.424 0.024

Bonds of each atom but hydrogen, with their lengths:
C2: C3 1.338, H4 1.078, Cl7 1.725
C3: C2 1.338, H13 1.084, C14 1.448
O5: C9 1.422, H11 0.960
C6: C9 1.492, H12 1.084, C14 1.341
Cl7: C2 1.725
C9: H1 1.093, O5 1.422, C6 1.492, H8 1.089
C14: C3 1.448, C6 1.341, H10 1.084

Double bonds: C2=C3, C6=C14

SMILES: OC/C=C/C=C\Cl

Atoms in the order of the SMILES: O5, C9, C6, C14, C3, C2, Cl7


atom x y z
H1 -0.988 -1.649 1.558
H2 -1.914 0.876 -0.818
B3 1.606 0.909 0.142
O4 2.557 1.826 -0.147
O5 1.905 -0.183 0.861
H6 2.159 2.525 -0.678
H7 1.141 -0.794 0.952
C8 -1.138 0.459 -0.178
H9 -1.438 0.640 0.860
O10 0.044 2.262 -1.139
C11 0.126 1.256 -0.446
C12 -1.022 -1.048 -0.399
H13 -2.017 -1.448 -0.600
H14 -0.411 -1.250 -1.280
N15 -0.382 -1.700 0.750
H16 -0.228 -2.682 0.562

Bonds of each atom but hydrogen, with their lengths:
B3: O4 1.352, O5 1.341, C11 1.630
O4: B3 1.352, H6 0.964
O5: B3 1.341, H7 0.982
C8: H2 1.089, H9 1.096, C11 1.518, C12 1.528
O10: C11 1.224
C11: B3 1.630, C8 1.518, O10 1.224
C12: C8 1.528, H13 1.091, H14 1.091, N15 1.468
N15: H1 1.011, C12 1.468, H16 1.012

Double bond: O10=C11

SMILES: NCCC(=O)B(O)O

Atoms in the order of the SMILES: N15, C12, C8, C11, O10, B3, O4, O5


atom x y z
H1 1.294 2.054 -0.751
C2 -0.117 0.125 2.388
H3 2.244 0.581 -0.520
C4 -0.121 -1.731 -0.949
H5 -0.481 0.353 3.376
H6 -1.713 1.905 -1.334
O7 1.714 -0.905 1.422
H8 0.708 -2.222 -0.445
C9 1.371 1.000 -1.017
O10 1.595 -0.792 3.587
Si11 -0.193 0.091 -0.571
H12 -1.439 0.727 -2.614
C13 -0.698 0.414 1.227
H14 -1.642 0.937 1.357
N15 1.161 -0.577 2.463
H16 -0.003 -1.872 -2.025
H17 -2.553 0.354 -1.304
H18 1.526 0.942 -2.096
C19 -1.605 0.839 -1.542
H20 -1.047 -2.225 -0.652

Bonds of each atom but hydrogen, with their lengths:
C2: H5 1.077, C13 1.330, N15 1.460
C4: H8 1.087, Si11 1.862, H16 1.092, H20 1.091
O7: N15 1.224
C9: H1 1.090, H3 1.088, Si11 1.863, H18 1.092
O10: N15 1.224
Si11: C4 1.862, C9 1.863, C13 1.895, C19 1.870
C13: C2 1.330, Si11 1.895, H14 1.087
N15: C2 1.460, O7 1.224, O10 1.224
C19: H6 1.091, Si11 1.870, H12 1.091, H17 1.091

Double bonds: C2=C13, O7=N15

SMILES: C[Si](C)(C)/C=C\[N+](=O)[O-]

Atoms in the order of the SMILES: C4, Si11, C19, C9, C13, C2, N15, O7, O10


atom x y z
H1 1.542 -1.670 -0.408
C2 -2.337 -4.127 0.994
C3 1.258 0.988 0.334
H4 -0.732 4.715 -0.935
H5 1.023 2.874 1.377
C6 0.940 -0.990 -1.015
H7 -1.739 -5.015 0.804
H8 2.640 0.380 -1.259
H9 -0.825 0.909 1.075
H10 2.086 0.735 0.999
O11 0.022 4.426 -0.406
O12 -0.816 2.460 -1.064
C13 -1.645 -2.925 0.536
H14 -2.537 -4.075 2.062
C15 -1.085 -1.928 0.150
H16 0.228 -0.338 1.729
H17 -1.039 -0.183 -0.998
H18 -3.289 -4.244 0.478
H19 0.808 -1.440 -1.997
C20 1.570 0.397 -1.054
H21 2.070 2.967 -0.011
C22 0.017 3.075 -0.450
C23 1.151 2.505 0.356
C24 -0.394 -0.725 -0.304
H25 1.086 0.992 -1.830
C26 -0.003 0.238 0.834

Bonds of each atom but hydrogen, with their lengths:
C2: H7 1.087, C13 1.461, H14 1.088, H18 1.089
C3: H10 1.092, C20 1.541, C23 1.521, C26 1.550
C6: H1 1.092, H19 1.088, C20 1.524, C24 1.535
O11: H4 0.965, C22 1.352
O12: C22 1.204
C13: C2 1.461, C15 1.207
C15: C13 1.207, C24 1.460
C20: C3 1.541, C6 1.524, H8 1.090, H25 1.091
C22: O11 1.352, O12 1.204, C23 1.503
C23: C3 1.521, H5 1.093, H21 1.092, C22 1.503
C24: C6 1.535, C15 1.460, H17 1.092, C26 1.541
C26: C3 1.550, H9 1.088, H16 1.089, C24 1.541

Double bond: O12=C22
Triple bond: C13#C15

SMILES: CC#C[C@@H]1CC[C@@H](CC(=O)O)C1

Atoms in the order of the SMILES: C2, C13, C15, C24, C6, C20, C3, C23, C22, O12, O11, C26